## Conformers, calculated (gas phase, atoms numbered as in the SMILES, hydrogens last, ±0.4 kJ/mol)

### C#C[C@]1(Cc2ccnc3cccc(CO)c23)CN[C@@H](F)SC1

{"conformer": "1", "shape": "C2-C3-C4-C5 62°; C3-C4-C5-C6 -6°; C12-C13-C14-O15 -112°; C13-C14-O15-H33 51°; C2 on C3 axial; C4 on C3 equatorial; F20 on C19 axial", "relative_energy_kj_per_mol": 0.00}
{"conformer": "2", "shape": "C2-C3-C4-C5 -49°; C3-C4-C5-C6 -84°; C12-C13-C14-O15 105°; C13-C14-O15-H33 -16°", "relative_energy_kj_per_mol": 0.89}
{"conformer": "3", "shape": "C2-C3-C4-C5 172°; C3-C4-C5-C6 79°; C12-C13-C14-O15 -100°; C13-C14-O15-H33 64°; C2 on C3 axial; C4 on C3 equatorial; F20 on C19 axial", "relative_energy_kj_per_mol": 3.88}
{"conformer": "4", "shape": "C2-C3-C4-C5 -153°; C3-C4-C5-C6 -89°; C12-C13-C14-O15 -109°; C13-C14-O15-H33 177°; C2 on C3 axial; C4 on C3 equatorial; F20 on C19 axial", "relative_energy_kj_per_mol": 4.34}

### C#C[C@]1(Cc2cnn(C)n2)CCCc2nc([N+](=O)[O-])c(Cl)nc21

{"conformer": "1", "shape": "C2-C3-C4-C5 173°; C3-C4-C5-C6 -96°; N15-C16-N17-O18 -98°", "relative_energy_kj_per_mol": 0.00}
{"conformer": "2", "shape": "C2-C3-C4-C5 172°; C3-C4-C5-C6 -98°; N15-C16-N17-O18 76°", "relative_energy_kj_per_mol": 0.00}
{"conformer": "3", "shape": "C2-C3-C4-C5 172°; C3-C4-C5-C6 -96°; N15-C16-N17-O18 -76°", "relative_energy_kj_per_mol": 0.03}

### C#C[C@]1(Cl)C[C@@](NC)(NO)CC[C@]1(Cl)OC(F)(F)F

{"conformer": "1", "shape": "C5-C6-N7-C8 180°; C5-C6-N9-O10 -63°; C6-N9-O10-H28 116°; C12-C13-O15-C16 78°; C13-O15-C16-F17 -40°; C2 on C3 equatorial; Cl4 on C3 axial; N7 on C6 equatorial; N9 on C6 axial; Cl14 on C13 equatorial; O15 on C13 axial", "relative_energy_kj_per_mol": 0.00}
{"conformer": "2", "shape": "C5-C6-N7-C8 48°; C5-C6-N9-O10 168°; C6-N9-O10-H28 89°; C12-C13-O15-C16 77°; C13-O15-C16-F17 -158°; C2 on C3 equatorial; Cl4 on C3 axial; N7 on C6 equatorial; N9 on C6 axial; Cl14 on C13 equatorial; O15 on C13 axial", "relative_energy_kj_per_mol": 8.50}
{"conformer": "3", "shape": "C5-C6-N7-C8 -58°; C5-C6-N9-O10 -44°; C6-N9-O10-H28 -89°; C12-C13-O15-C16 79°; C13-O15-C16-F17 84°; C2 on C3 equatorial; Cl4 on C3 axial; N7 on C6 equatorial; N9 on C6 axial; Cl14 on C13 equatorial; O15 on C13 axial", "relative_energy_kj_per_mol": 12.36}
{"conformer": "4", "shape": "C5-C6-N7-C8 -172°; C5-C6-N9-O10 163°; C6-N9-O10-H28 127°; C12-C13-O15-C16 56°; C13-O15-C16-F17 15°; C2 on C3 equatorial; Cl4 on C3 axial; N7 on C6 equatorial; N9 on C6 axial; Cl14 on C13 equatorial; O15 on C13 axial", "relative_energy_kj_per_mol": 19.00}
{"conformer": "5", "shape": "C5-C6-N7-C8 -167°; C5-C6-N9-O10 -172°; C6-N9-O10-H28 -130°; C12-C13-O15-C16 77°; C13-O15-C16-F17 -39°; C2 on C3 equatorial; Cl4 on C3 axial; N7 on C6 equatorial; N9 on C6 axial; Cl14 on C13 equatorial; O15 on C13 axial", "relative_energy_kj_per_mol": 20.01}